**Bond strengths (computed, gas phase, 298.15 K, from a machine-learned potential, ±2 kJ/mol)**

CCC(=O)NCCO:

bond	radicals formed	bond dissociation enthalpy (kJ/mol)
C-C	methyl radical ([CH3]) + [CH2]C(=O)NCCO	362.2
C-C	ethyl radical ([CH2]C) + O=[C]NCCO	369.5
C-N	CC[C]=O + [NH]CCO	403.8
C-N	CCC([NH])=O + [CH2]CO	409.1
C-C	[CH2]NC(=O)CC + [CH2]O	345.4
C-O	[CH2]CNC(=O)CC + hydroxyl radical ([OH])	405.7
C-H	[CH2]CC(=O)NCCO + hydrogen atom ([H])	426.2
C-H	C[CH]C(=O)NCCO + hydrogen atom ([H])	390.7
N-H	CCC(=O)[N]CCO + hydrogen atom ([H])	447.7
C-H	CCC(=O)N[CH]CO + hydrogen atom ([H])	392.2
C-H	CCC(=O)NC[CH]O + hydrogen atom ([H])	387.0
O-H	CCC(=O)NCC[O] + hydrogen atom ([H])	443.7

CCC(=O)NCCc1ccccc1:

bond	radicals formed	bond dissociation enthalpy (kJ/mol)
C-C	methyl radical ([CH3]) + [CH2]C(=O)NCCc1ccccc1	361.2
C-C	ethyl radical ([CH2]C) + O=[C]NCCc1ccccc1	366.2
C-N	CC[C]=O + [NH]CCc1ccccc1	407.2
C-N	CCC([NH])=O + [CH2]Cc1ccccc1	406.7
C-C	[CH2]NC(=O)CC + benzyl radical ([CH2]c1ccccc1)	303.9
C-C	[CH2]CNC(=O)CC + phenyl radical ([c]1ccccc1)	438.1
C-H	[CH2]CC(=O)NCCc1ccccc1 + hydrogen atom ([H])	423.2
C-H	C[CH]C(=O)NCCc1ccccc1 + hydrogen atom ([H])	390.8
N-H	CCC(=O)[N]CCc1ccccc1 + hydrogen atom ([H])	452.1
C-H	CCC(=O)N[CH]Cc1ccccc1 + hydrogen atom ([H])	391.4
C-H	CCC(=O)NC[CH]c1ccccc1 + hydrogen atom ([H])	373.9
C-H	CCC(=O)NCCc1[c]cccc1 + hydrogen atom ([H])	471.4
C-H	CCC(=O)NCCc1c[c]ccc1 + hydrogen atom ([H])	470.8
C-H	CCC(=O)NCCc1cc[c]cc1 + hydrogen atom ([H])	472.5

CCC(=O)NCN(C)C:

bond	radicals formed	bond dissociation enthalpy (kJ/mol)
C-C	methyl radical ([CH3]) + [CH2]C(=O)NCN(C)C	361.0
C-C	ethyl radical ([CH2]C) + CN(C)CN[C]=O	361.9
C-N	CC[C]=O + CN(C)C[NH]	403.4
C-N	CCC([NH])=O + [CH2]N(C)C	375.1
C-N	[CH2]NC(=O)CC + C[N]C	316.8
C-N	CCC(=O)NC[N]C + methyl radical ([CH3])	332.5
C-H	[CH2]CC(=O)NCN(C)C + hydrogen atom ([H])	425.4
C-H	C[CH]C(=O)NCN(C)C + hydrogen atom ([H])	392.4
N-H	CCC(=O)[N]CN(C)C + hydrogen atom ([H])	446.9
C-H	CCC(=O)N[CH]N(C)C + hydrogen atom ([H])	390.0
C-H	[CH2]N(C)CNC(=O)CC + hydrogen atom ([H])	390.3